**Bond strengths (calculated, isolated molecules, 298.15 K, from a machine-learned potential, ±0.5 kcal/mol)**

**NC(=O)COCC=O**

{"bond": "C-O", "radicals_formed": "NC(=O)C[O] + [CH2]C=O", "bond_dissociation_enthalpy_kcal_per_mol": 75.9}
{"bond": "C-C", "radicals_formed": "[CH2]OCC(N)=O + [CH]=O", "bond_dissociation_enthalpy_kcal_per_mol": 78.5}
{"bond": "C-O", "radicals_formed": "[CH2]C(N)=O + [O]CC=O", "bond_dissociation_enthalpy_kcal_per_mol": 82.7}
{"bond": "C-H", "radicals_formed": "NC(=O)CO[CH]C=O + [H]", "bond_dissociation_enthalpy_kcal_per_mol": 84.1}
{"bond": "C-C", "radicals_formed": "N[C]=O + [CH2]OCC=O", "bond_dissociation_enthalpy_kcal_per_mol": 84.5}
{"bond": "C-H", "radicals_formed": "NC(=O)COC[C]=O + [H]", "bond_dissociation_enthalpy_kcal_per_mol": 89.2}
{"bond": "C-H", "radicals_formed": "NC(=O)[CH]OCC=O + [H]", "bond_dissociation_enthalpy_kcal_per_mol": 90.2}
{"bond": "C-N", "radicals_formed": "[NH2] + O=[C]COCC=O", "bond_dissociation_enthalpy_kcal_per_mol": 100.6}
{"bond": "N-H", "radicals_formed": "[NH]C(=O)COCC=O + [H]", "bond_dissociation_enthalpy_kcal_per_mol": 115.7}

**NC(=O)COCCc1ccccc1**

{"bond": "C-C", "radicals_formed": "[CH2]OCC(N)=O + [CH2]c1ccccc1", "bond_dissociation_enthalpy_kcal_per_mol": 77.4}
{"bond": "C-O", "radicals_formed": "[CH2]C(N)=O + [O]CCc1ccccc1", "bond_dissociation_enthalpy_kcal_per_mol": 84.9}
{"bond": "C-C", "radicals_formed": "N[C]=O + [CH2]OCCc1ccccc1", "bond_dissociation_enthalpy_kcal_per_mol": 86.6}
{"bond": "C-O", "radicals_formed": "NC(=O)C[O] + [CH2]Cc1ccccc1", "bond_dissociation_enthalpy_kcal_per_mol": 88.2}
{"bond": "C-H", "radicals_formed": "NC(=O)[CH]OCCc1ccccc1 + [H]", "bond_dissociation_enthalpy_kcal_per_mol": 90.8}
{"bond": "C-H", "radicals_formed": "NC(=O)COC[CH]c1ccccc1 + [H]", "bond_dissociation_enthalpy_kcal_per_mol": 91.2}
{"bond": "C-H", "radicals_formed": "NC(=O)CO[CH]Cc1ccccc1 + [H]", "bond_dissociation_enthalpy_kcal_per_mol": 95.7}
{"bond": "C-N", "radicals_formed": "[NH2] + O=[C]COCCc1ccccc1", "bond_dissociation_enthalpy_kcal_per_mol": 102.6}
{"bond": "C-C", "radicals_formed": "[CH2]COCC(N)=O + [c]1ccccc1", "bond_dissociation_enthalpy_kcal_per_mol": 105.4}
{"bond": "C-H", "radicals_formed": "NC(=O)COCCc1[c]cccc1 + [H]", "bond_dissociation_enthalpy_kcal_per_mol": 112.6}
{"bond": "C-H", "radicals_formed": "NC(=O)COCCc1c[c]ccc1 + [H]", "bond_dissociation_enthalpy_kcal_per_mol": 112.7}
{"bond": "C-H", "radicals_formed": "NC(=O)COCCc1cc[c]cc1 + [H]", "bond_dissociation_enthalpy_kcal_per_mol": 113.0}
{"bond": "N-H", "radicals_formed": "[NH]C(=O)COCCc1ccccc1 + [H]", "bond_dissociation_enthalpy_kcal_per_mol": 116.3}

**NC(=O)COCS**

{"bond": "C-S", "radicals_formed": "[CH2]OCC(N)=O + [SH]", "bond_dissociation_enthalpy_kcal_per_mol": 72.6}
{"bond": "C-O", "radicals_formed": "NC(=O)C[O] + [CH2]S", "bond_dissociation_enthalpy_kcal_per_mol": 79.6}
{"bond": "C-O", "radicals_formed": "[CH2]C(N)=O + [O]CS", "bond_dissociation_enthalpy_kcal_per_mol": 82.7}
{"bond": "C-C", "radicals_formed": "N[C]=O + [CH2]OCS", "bond_dissociation_enthalpy_kcal_per_mol": 85.2}
{"bond": "S-H", "radicals_formed": "NC(=O)COC[S] + [H]", "bond_dissociation_enthalpy_kcal_per_mol": 87.3}
{"bond": "C-H", "radicals_formed": "NC(=O)[CH]OCS + [H]", "bond_dissociation_enthalpy_kcal_per_mol": 90.3}
{"bond": "C-H", "radicals_formed": "NC(=O)CO[CH]S + [H]", "bond_dissociation_enthalpy_kcal_per_mol": 94.4}
{"bond": "C-N", "radicals_formed": "[NH2] + O=[C]COCS", "bond_dissociation_enthalpy_kcal_per_mol": 100.3}
{"bond": "N-H", "radicals_formed": "[NH]C(=O)COCS + [H]", "bond_dissociation_enthalpy_kcal_per_mol": 115.8}

**NC(=O)COC[N+](=O)[O-]**

{"bond": "C-N", "radicals_formed": "[CH2]OCC(N)=O + O=[N+][O-]", "bond_dissociation_enthalpy_kcal_per_mol": 58.0}
{"bond": "C-O", "radicals_formed": "[CH2]C(N)=O + [O]C[N+](=O)[O-]", "bond_dissociation_enthalpy_kcal_per_mol": 83.4}
{"bond": "C-O", "radicals_formed": "NC(=O)C[O] + [CH2][N+](=O)[O-]", "bond_dissociation_enthalpy_kcal_per_mol": 85.0}
{"bond": "C-C", "radicals_formed": "N[C]=O + [CH2]OC[N+](=O)[O-]", "bond_dissociation_enthalpy_kcal_per_mol": 86.0}
{"bond": "C-H", "radicals_formed": "NC(=O)[CH]OC[N+](=O)[O-] + [H]", "bond_dissociation_enthalpy_kcal_per_mol": 92.6}
{"bond": "C-H", "radicals_formed": "NC(=O)CO[CH][N+](=O)[O-] + [H]", "bond_dissociation_enthalpy_kcal_per_mol": 93.6}
{"bond": "C-N", "radicals_formed": "[NH2] + O=[C]COC[N+](=O)[O-]", "bond_dissociation_enthalpy_kcal_per_mol": 100.6}
{"bond": "N-H", "radicals_formed": "[NH]C(=O)COC[N+](=O)[O-] + [H]", "bond_dissociation_enthalpy_kcal_per_mol": 114.1}

**NCCOCC(=O)O**

{"bond": "C-O", "radicals_formed": "NCC[O] + [CH2]C(=O)O", "bond_dissociation_enthalpy_kcal_per_mol": 81.5}
{"bond": "C-C", "radicals_formed": "[CH2]N + [CH2]OCC(=O)O", "bond_dissociation_enthalpy_kcal_per_mol": 83.6}
{"bond": "C-C", "radicals_formed": "[CH2]OCCN + O=[C]O", "bond_dissociation_enthalpy_kcal_per_mol": 89.1}
{"bond": "C-H", "radicals_formed": "NCCO[CH]C(=O)O + [H]", "bond_dissociation_enthalpy_kcal_per_mol": 89.4}
{"bond": "C-N", "radicals_formed": "[NH2] + [CH2]COCC(=O)O", "bond_dissociation_enthalpy_kcal_per_mol": 89.5}
{"bond": "C-O", "radicals_formed": "[CH2]CN + [O]CC(=O)O", "bond_dissociation_enthalpy_kcal_per_mol": 90.1}
{"bond": "C-H", "radicals_formed": "N[CH]COCC(=O)O + [H]", "bond_dissociation_enthalpy_kcal_per_mol": 93.7}
{"bond": "C-H", "radicals_formed": "NC[CH]OCC(=O)O + [H]", "bond_dissociation_enthalpy_kcal_per_mol": 95.8}
{"bond": "N-H", "radicals_formed": "[NH]CCOCC(=O)O + [H]", "bond_dissociation_enthalpy_kcal_per_mol": 100.5}
{"bond": "C-O", "radicals_formed": "NCCOC[C]=O + [OH]", "bond_dissociation_enthalpy_kcal_per_mol": 110.2}
{"bond": "O-H", "radicals_formed": "NCCOCC([O])=O + [H]", "bond_dissociation_enthalpy_kcal_per_mol": 112.4}

**NCCOCC(F)(F)F**

{"bond": "C-C", "radicals_formed": "[CH2]N + [CH2]OCC(F)(F)F", "bond_dissociation_enthalpy_kcal_per_mol": 81.8}
{"bond": "C-O", "radicals_formed": "NCC[O] + [CH2]C(F)(F)F", "bond_dissociation_enthalpy_kcal_per_mol": 85.6}
{"bond": "C-N", "radicals_formed": "[NH2] + [CH2]COCC(F)(F)F", "bond_dissociation_enthalpy_kcal_per_mol": 87.6}
{"bond": "C-O", "radicals_formed": "[CH2]CN + [O]CC(F)(F)F", "bond_dissociation_enthalpy_kcal_per_mol": 88.2}
{"bond": "C-H", "radicals_formed": "N[CH]COCC(F)(F)F + [H]", "bond_dissociation_enthalpy_kcal_per_mol": 91.0}
{"bond": "C-C", "radicals_formed": "[CH2]OCCN + F[C](F)F", "bond_dissociation_enthalpy_kcal_per_mol": 94.9}
{"bond": "C-H", "radicals_formed": "NCCO[CH]C(F)(F)F + [H]", "bond_dissociation_enthalpy_kcal_per_mol": 95.9}
{"bond": "C-H", "radicals_formed": "NC[CH]OCC(F)(F)F + [H]", "bond_dissociation_enthalpy_kcal_per_mol": 96.8}
{"bond": "N-H", "radicals_formed": "[NH]CCOCC(F)(F)F + [H]", "bond_dissociation_enthalpy_kcal_per_mol": 101.3}
{"bond": "C-F", "radicals_formed": "NCCOC[C](F)F + [F]", "bond_dissociation_enthalpy_kcal_per_mol": 127.1}

**NCCOCCO**

{"bond": "C-C", "radicals_formed": "[CH2]N + [CH2]OCCO", "bond_dissociation_enthalpy_kcal_per_mol": 80.2}
{"bond": "C-C", "radicals_formed": "[CH2]OCCN + [CH2]O", "bond_dissociation_enthalpy_kcal_per_mol": 84.7}
{"bond": "C-N", "radicals_formed": "[NH2] + [CH2]COCCO", "bond_dissociation_enthalpy_kcal_per_mol": 86.6}
{"bond": "C-O", "radicals_formed": "[CH2]CN + [O]CCO", "bond_dissociation_enthalpy_kcal_per_mol": 87.2}
{"bond": "C-O", "radicals_formed": "NCC[O] + [CH2]CO", "bond_dissociation_enthalpy_kcal_per_mol": 87.2}
{"bond": "C-H", "radicals_formed": "N[CH]COCCO + [H]", "bond_dissociation_enthalpy_kcal_per_mol": 91.8}
{"bond": "C-H", "radicals_formed": "NCCOC[CH]O + [H]", "bond_dissociation_enthalpy_kcal_per_mol": 92.7}
{"bond": "C-H", "radicals_formed": "NC[CH]OCCO + [H]", "bond_dissociation_enthalpy_kcal_per_mol": 94.6}
{"bond": "C-O", "radicals_formed": "[CH2]COCCN + [OH]", "bond_dissociation_enthalpy_kcal_per_mol": 95.6}
{"bond": "C-H", "radicals_formed": "NCCO[CH]CO + [H]", "bond_dissociation_enthalpy_kcal_per_mol": 95.8}
{"bond": "N-H", "radicals_formed": "[NH]CCOCCO + [H]", "bond_dissociation_enthalpy_kcal_per_mol": 100.6}
{"bond": "O-H", "radicals_formed": "NCCOCC[O] + [H]", "bond_dissociation_enthalpy_kcal_per_mol": 106.4}

**NCCOCCc1ccccc1**

{"bond": "C-C", "radicals_formed": "[CH2]OCCN + [CH2]c1ccccc1", "bond_dissociation_enthalpy_kcal_per_mol": 75.3}
{"bond": "C-C", "radicals_formed": "[CH2]N + [CH2]OCCc1ccccc1", "bond_dissociation_enthalpy_kcal_per_mol": 80.7}
{"bond": "C-O", "radicals_formed": "NCC[O] + [CH2]Cc1ccccc1", "bond_dissociation_enthalpy_kcal_per_mol": 87.1}
{"bond": "C-N", "radicals_formed": "[NH2] + [CH2]COCCc1ccccc1", "bond_dissociation_enthalpy_kcal_per_mol": 87.4}
{"bond": "C-O", "radicals_formed": "[CH2]CN + [O]CCc1ccccc1", "bond_dissociation_enthalpy_kcal_per_mol": 87.4}
{"bond": "C-H", "radicals_formed": "NCCOC[CH]c1ccccc1 + [H]", "bond_dissociation_enthalpy_kcal_per_mol": 89.4}
{"bond": "C-H", "radicals_formed": "N[CH]COCCc1ccccc1 + [H]", "bond_dissociation_enthalpy_kcal_per_mol": 91.8}
{"bond": "C-H", "radicals_formed": "NCCO[CH]Cc1ccccc1 + [H]", "bond_dissociation_enthalpy_kcal_per_mol": 95.1}
{"bond": "C-H", "radicals_formed": "NC[CH]OCCc1ccccc1 + [H]", "bond_dissociation_enthalpy_kcal_per_mol": 96.7}
{"bond": "N-H", "radicals_formed": "[NH]CCOCCc1ccccc1 + [H]", "bond_dissociation_enthalpy_kcal_per_mol": 100.9}
{"bond": "C-C", "radicals_formed": "[CH2]COCCN + [c]1ccccc1", "bond_dissociation_enthalpy_kcal_per_mol": 103.9}
{"bond": "C-H", "radicals_formed": "NCCOCCc1[c]cccc1 + [H]", "bond_dissociation_enthalpy_kcal_per_mol": 112.4}
{"bond": "C-H", "radicals_formed": "NCCOCCc1c[c]ccc1 + [H]", "bond_dissociation_enthalpy_kcal_per_mol": 112.4}
{"bond": "C-H", "radicals_formed": "NCCOCCc1cc[c]cc1 + [H]", "bond_dissociation_enthalpy_kcal_per_mol": 112.8}